# Calculated conformers (isolated molecules, atoms numbered as in the SMILES, hydrogens last, ±0.4 kJ/mol)

## CC(C)[C@@]1(N(C)Cc2cnc3cnnnc3c2)SCC[C@H]1N

| conformer | shape | energy above the lowest (kJ/mol) |
| --- | --- | --- |
| 1 | C1-C2-C4-N5 69°; C2-C4-N5-C6 -67°; C4-N5-C7-C8 141°; N5-C7-C8-C9 142°; C20-C21-N22-H43 -58° | 0.00 |
| 2 | C1-C2-C4-N5 177°; C2-C4-N5-C6 45°; C4-N5-C7-C8 150°; N5-C7-C8-C9 -55°; C20-C21-N22-H43 -177° | 3.33 |
| 3 | C1-C2-C4-N5 32°; C2-C4-N5-C6 65°; C4-N5-C7-C8 92°; N5-C7-C8-C9 42°; C20-C21-N22-H43 -55° | 7.21 |
| 4 | C1-C2-C4-N5 -73°; C2-C4-N5-C6 56°; C4-N5-C7-C8 -150°; N5-C7-C8-C9 29°; C20-C21-N22-H43 57° | 8.09 |
| 5 | C1-C2-C4-N5 59°; C2-C4-N5-C6 62°; C4-N5-C7-C8 -145°; N5-C7-C8-C9 19°; C20-C21-N22-H43 57° | 8.38 |

## CC[C@@]1(O)C[C@@H](Cl)C[C@@H]1C

| conformer | shape | energy above the lowest (kJ/mol) |
| --- | --- | --- |
| 1 | C1-C2-C3-O4 -60°; C2-C3-O4-H16 -61° | 0.00 |
| 2 | C1-C2-C3-O4 67°; C2-C3-O4-H16 -59° | 1.11 |
| 3 | C1-C2-C3-O4 62°; C2-C3-O4-H16 57° | 3.94 |
| 4 | C1-C2-C3-O4 64°; C2-C3-O4-H16 -67° | 5.59 |
| 5 | C1-C2-C3-O4 -58°; C2-C3-O4-H16 179° | 5.64 |

## CC[C@@]1(O)C[C@H](Cl)C[C@@H]1C

| conformer | shape | energy above the lowest (kJ/mol) |
| --- | --- | --- |
| 1 | C1-C2-C3-O4 -65°; C2-C3-O4-H16 157° | 0.00 |
| 2 | C1-C2-C3-O4 172°; C2-C3-O4-H16 156° | 2.79 |
| 3 | C1-C2-C3-O4 -58°; C2-C3-O4-H16 -59° | 4.06 |
| 4 | C1-C2-C3-O4 177°; C2-C3-O4-H16 -56° | 5.90 |
| 5 | C1-C2-C3-O4 66°; C2-C3-O4-H16 -59° | 6.21 |

## FC(F)COCOCc1ccc(Cl)cc1

| conformer | shape | energy above the lowest (kJ/mol) |
| --- | --- | --- |
| 1 | F1-C2-C4-O5 177°; C2-C4-O5-C6 -163°; C4-O5-C6-O7 69°; O5-C6-O7-C8 65°; C6-O7-C8-C9 -86° | 0.00 |
| 2 | F1-C2-C4-O5 -175°; C2-C4-O5-C6 -102°; C4-O5-C6-O7 -67°; O5-C6-O7-C8 -60°; C6-O7-C8-C9 90° | 2.52 |
| 3 | F1-C2-C4-O5 -173°; C2-C4-O5-C6 -166°; C4-O5-C6-O7 63°; O5-C6-O7-C8 66°; C6-O7-C8-C9 -178° | 3.59 |
| 4 | F1-C2-C4-O5 69°; C2-C4-O5-C6 -177°; C4-O5-C6-O7 -64°; O5-C6-O7-C8 -68°; C6-O7-C8-C9 178° | 5.46 |
| 5 | F1-C2-C4-O5 -174°; C2-C4-O5-C6 -99°; C4-O5-C6-O7 -68°; O5-C6-O7-C8 -66°; C6-O7-C8-C9 -177° | 6.18 |

## O=[N+]([O-])c1cnc(Cc2ccccc2)nc1

| conformer | shape | energy above the lowest (kJ/mol) |
| --- | --- | --- |
| 1 | O1-N2-C4-C5 0°; N6-C7-C8-C9 89°; C7-C8-C9-C10 89° | 0.00 |
| 2 | O1-N2-C4-C5 -179°; N6-C7-C8-C9 -90°; C7-C8-C9-C10 94° | 0.05 |

## NS(=O)(=O)C1(CCCc2cnnc(F)c2)CCCSCCC1

| conformer | shape | energy above the lowest (kJ/mol) |
| --- | --- | --- |
| 1 | H23-N1-S2-O3 -4°; N1-S2-C5-C6 -57°; S2-C5-C6-C7 -74°; C5-C6-C7-C8 154°; C6-C7-C8-C9 -67° | 0.00 |
| 2 | H23-N1-S2-O3 -8°; N1-S2-C5-C6 -168°; S2-C5-C6-C7 -65°; C5-C6-C7-C8 -176°; C6-C7-C8-C9 63° | 6.03 |
| 3 | H23-N1-S2-O3 -7°; N1-S2-C5-C6 60°; S2-C5-C6-C7 78°; C5-C6-C7-C8 -179°; C6-C7-C8-C9 -179° | 7.72 |
| 4 | H23-N1-S2-O3 -129°; N1-S2-C5-C6 -170°; S2-C5-C6-C7 -69°; C5-C6-C7-C8 -179°; C6-C7-C8-C9 179° | 8.63 |
| 5 | H23-N1-S2-O3 -132°; N1-S2-C5-C6 -51°; S2-C5-C6-C7 -88°; C5-C6-C7-C8 81°; C6-C7-C8-C9 52° | 9.04 |